Geometry (calculated, isolated molecules, Å, at the energy minimum):

42
C16H21BO4
B -2.05 -0.48 -2.37
C -5.53 0.34 -3.39
H 2.47 0.59 5.29
H 3.50 -0.64 0.47
C 1.64 -0.68 -2.58
C -2.03 0.79 -0.17
H 3.15 1.08 0.68
O -3.82 -0.89 -4.53
O -1.48 -1.19 -3.35
C -0.03 -0.53 -0.70
H 4.89 0.44 2.28
H -2.11 -1.32 -4.08
H 0.98 -0.16 -3.27
C 3.07 0.10 1.16
O -3.39 -0.03 -2.49
C 2.30 0.30 4.26
C 0.82 -1.45 -1.54
H 2.39 -0.79 4.21
H -6.01 -0.08 -2.51
C -1.51 1.26 1.03
C 0.93 0.94 2.30
C -1.33 -0.07 -1.05
H 1.49 -1.98 -0.87
H 0.18 -0.05 4.07
C 0.90 0.73 3.80
H -6.13 0.15 -4.27
C 1.62 -0.20 1.47
H 1.55 -1.15 2.00
C -0.23 0.82 1.34
O 3.35 0.88 3.49
H 2.27 -1.35 -3.15
H -5.43 1.41 -3.23
H 2.28 0.06 -2.09
C -4.17 -0.26 -3.56
H 3.96 -0.96 2.81
H 0.20 -2.18 -2.05
H -2.08 1.93 1.66
C 0.46 -0.05 0.50
C 3.88 0.07 2.45
H 1.46 1.87 2.10
H -3.02 1.10 -0.46
H 0.59 1.64 4.31
SMILES: CCc1c(B(O)OC(C)=O)ccc2c1[C@H]1CCOCC[C@H]21